## Calculated conformers (isolated molecules, atoms numbered as in the SMILES, hydrogens last, ±0.1 kcal/mol)

### CCCC(=N)OCC1CCC1

conformer: shape | ΔE (kcal/mol)
- 1: C1-C2-C3-C4 -59°; C2-C3-C4-N5 120°; C3-C4-O6-C7 178°; C4-O6-C7-C8 -179°; O6-C7-C8-C9 -55° | 0.00
- 2: C1-C2-C3-C4 -60°; C2-C3-C4-N5 122°; C3-C4-O6-C7 180°; C4-O6-C7-C8 179°; O6-C7-C8-C9 -173° | 0.17
- 3: C1-C2-C3-C4 180°; C2-C3-C4-N5 109°; C3-C4-O6-C7 177°; C4-O6-C7-C8 -178°; O6-C7-C8-C9 -54° | 0.38
- 4: C1-C2-C3-C4 180°; C2-C3-C4-N5 -111°; C3-C4-O6-C7 -178°; C4-O6-C7-C8 -179°; O6-C7-C8-C9 70° | 0.49

### CCCC(=N)OCc1ccc(Cl)cc1

- 1: C1-C2-C3-C4 -57°; C2-C3-C4-N5 116°; C3-C4-O6-C7 171°; C4-O6-C7-C8 -80°; O6-C7-C8-C9 -72° | 0.00
- 2: C1-C2-C3-C4 -59°; C2-C3-C4-N5 119°; C3-C4-O6-C7 -179°; C4-O6-C7-C8 85°; O6-C7-C8-C9 78° | 0.81
- 3: C1-C2-C3-C4 -63°; C2-C3-C4-N5 108°; C3-C4-O6-C7 177°; C4-O6-C7-C8 176°; O6-C7-C8-C9 88° | 1.23
- 4: C1-C2-C3-C4 -179°; C2-C3-C4-N5 -113°; C3-C4-O6-C7 -178°; C4-O6-C7-C8 179°; O6-C7-C8-C9 94° | 1.36
- 5: C1-C2-C3-C4 -178°; C2-C3-C4-N5 -115°; C3-C4-O6-C7 -180°; C4-O6-C7-C8 -179°; O6-C7-C8-C9 31° | 1.45

### CCCC(=N)OCc1ccc(N)cc1

- 1: C1-C2-C3-C4 59°; C2-C3-C4-N5 75°; C3-C4-O6-C7 171°; C4-O6-C7-C8 -84°; O6-C7-C8-C9 -79° | 0.00
- 2: C1-C2-C3-C4 -59°; C2-C3-C4-N5 120°; C3-C4-O6-C7 178°; C4-O6-C7-C8 -179°; O6-C7-C8-C9 -96° | 0.06
- 3: C1-C2-C3-C4 -58°; C2-C3-C4-N5 122°; C3-C4-O6-C7 178°; C4-O6-C7-C8 -176°; O6-C7-C8-C9 -102° | 0.08
- 4: C1-C2-C3-C4 60°; C2-C3-C4-N5 -124°; C3-C4-O6-C7 179°; C4-O6-C7-C8 177°; O6-C7-C8-C9 75° | 0.14
- 5: C1-C2-C3-C4 179°; C2-C3-C4-N5 110°; C3-C4-O6-C7 174°; C4-O6-C7-C8 -83°; O6-C7-C8-C9 -74° | 0.15

### CCCOC(=N)CC(=O)O

- 1: C1-C2-C3-O4 -63°; C2-C3-O4-C5 179°; C3-O4-C5-N6 1°; O4-C5-C7-C8 175°; C5-C7-C8-O9 -176°; hydrogen bond O10-H···N6 1.72 Å | 0.00
- 2: C1-C2-C3-O4 -180°; C2-C3-O4-C5 -180°; C3-O4-C5-N6 0°; O4-C5-C7-C8 -180°; C5-C7-C8-O9 0°; hydrogen bond N6-H···O9 2.07 Å | 0.11
- 3: C1-C2-C3-O4 -178°; C2-C3-O4-C5 -84°; C3-O4-C5-N6 0°; O4-C5-C7-C8 177°; C5-C7-C8-O9 3°; hydrogen bond N6-H···O9 2.06 Å | 0.35
- 4: C1-C2-C3-O4 -60°; C2-C3-O4-C5 -83°; C3-O4-C5-N6 -1°; O4-C5-C7-C8 179°; C5-C7-C8-O9 -1°; hydrogen bond N6-H···O9 2.06 Å | 0.45
- 5: C1-C2-C3-O4 177°; C2-C3-O4-C5 81°; C3-O4-C5-N6 1°; O4-C5-C7-C8 175°; C5-C7-C8-O9 -175°; hydrogen bond O10-H···N6 1.72 Å | 1.03

### CCCOC(=N)CCC

- 1: C1-C2-C3-O4 59°; C2-C3-O4-C5 82°; C3-O4-C5-N6 3°; O4-C5-C7-C8 62°; C5-C7-C8-C9 60° | 0.00
- 2: C1-C2-C3-O4 -63°; C2-C3-O4-C5 177°; C3-O4-C5-N6 1°; O4-C5-C7-C8 68°; C5-C7-C8-C9 -179° | 0.16
- 3: C1-C2-C3-O4 64°; C2-C3-O4-C5 -179°; C3-O4-C5-N6 1°; O4-C5-C7-C8 68°; C5-C7-C8-C9 180° | 0.23
- 4: C1-C2-C3-O4 -179°; C2-C3-O4-C5 179°; C3-O4-C5-N6 1°; O4-C5-C7-C8 67°; C5-C7-C8-C9 -180° | 0.37
- 5: C1-C2-C3-O4 64°; C2-C3-O4-C5 -175°; C3-O4-C5-N6 -2°; O4-C5-C7-C8 -97°; C5-C7-C8-C9 61° | 0.46

### CCCOC(=N)CCN

- 1: C1-C2-C3-O4 -63°; C2-C3-O4-C5 180°; C3-O4-C5-N6 1°; O4-C5-C7-C8 79°; C5-C7-C8-N9 64° | 0.00
- 2: C1-C2-C3-O4 58°; C2-C3-O4-C5 81°; C3-O4-C5-N6 2°; O4-C5-C7-C8 73°; C5-C7-C8-N9 63° | 0.26
- 3: C1-C2-C3-O4 -65°; C2-C3-O4-C5 179°; C3-O4-C5-N6 -3°; O4-C5-C7-C8 156°; C5-C7-C8-N9 66°; hydrogen bond N6-H···N9 2.20 Å | 0.35
- 4: C1-C2-C3-O4 -179°; C2-C3-O4-C5 180°; C3-O4-C5-N6 2°; O4-C5-C7-C8 -155°; C5-C7-C8-N9 -66°; hydrogen bond N6-H···N9 2.20 Å | 0.47
- 5: C1-C2-C3-O4 61°; C2-C3-O4-C5 82°; C3-O4-C5-N6 3°; O4-C5-C7-C8 -157°; C5-C7-C8-N9 -66°; hydrogen bond N6-H···N9 2.20 Å | 0.79